Distorted molecules: computed forces (hartree/bohr, ±0.00018) and positions (bohr); atoms in the order of the SMILES, hydrogens last

N/C=C\C=C\N

Energy above the relaxed shape: 0.0359 hartree

atom Fx Fy Fz x y z
N1 -0.0117 0.0226 0.0253 -0.819 1.278 4.584
C2 0.0295 -0.0128 -0.0572 0.853 2.444 2.920
C3 -0.1221 -0.0619 0.1147 1.495 1.556 0.503
C4 -0.0166 0.0109 0.0475 0.066 -0.578 -0.614
C5 0.0209 -0.0163 -0.0341 0.309 -1.132 -3.011
N6 0.0212 -0.0412 -0.0743 -0.908 -3.059 -4.260
H7 0.0072 0.0017 -0.0048 -2.370 0.435 3.844
H8 0.0083 -0.0165 -0.0161 -1.423 2.520 5.979
H9 -0.0085 -0.0049 0.0079 1.976 4.048 3.560
H10 0.0789 0.0593 -0.0653 2.668 2.467 -0.535
H11 0.0286 0.0191 -0.0106 -1.441 -1.698 0.471
H12 -0.0031 0.0008 0.0028 1.654 -0.131 -4.203
H13 -0.0016 0.0015 0.0114 -1.782 -4.429 -3.295
H14 -0.0309 0.0376 0.0527 0.137 -4.013 -5.837

CC(=O)NCCCP(=O)(O)O

Energy above the relaxed shape: 0.0845 hartree

atom Fx Fy Fz x y z
C1 0.0312 0.0070 -0.0033 2.209 4.312 -2.768
C2 0.0847 -0.0881 -0.0138 2.319 2.516 -0.669
O3 -0.0542 0.0621 0.0039 3.987 0.600 -0.736
N4 -0.0256 -0.0227 0.0602 0.803 2.805 1.218
C5 -0.0590 0.0263 -0.0877 0.377 0.938 3.471
C6 0.0958 0.0466 -0.1091 -2.270 -0.558 3.169
C7 0.0188 -0.0085 -0.0375 -1.983 -2.905 1.645
P8 -0.0236 -0.0633 0.1210 -1.112 -2.698 -1.833
O9 -0.0398 0.1178 -0.0614 -1.808 -0.355 -2.753
O10 0.0714 -0.0237 -0.0052 1.598 -3.400 -2.158
O11 0.0153 -0.0199 -0.0720 -2.635 -5.093 -2.647
H12 -0.0020 -0.0036 0.0103 4.064 4.723 -3.595
H13 -0.0128 0.0259 0.0063 1.358 6.012 -2.207
H14 -0.0222 -0.0167 -0.0223 1.167 3.528 -4.245
H15 -0.0124 0.0152 -0.0027 -0.509 4.119 1.057
H16 0.0453 -0.0451 0.0019 1.953 -0.127 3.288
H17 -0.0005 0.0288 0.0402 0.432 1.991 5.091
H18 -0.0417 -0.0296 0.1234 -2.628 -0.953 4.887
H19 -0.0118 0.0137 0.0008 -3.617 0.617 2.245
H20 -0.0197 -0.0186 -0.0029 -3.812 -3.707 1.636
H21 0.0019 -0.0030 0.0105 -0.665 -4.275 2.390
H22 -0.0179 0.0022 -0.0063 2.938 -2.149 -1.584
H23 -0.0211 -0.0025 0.0455 -2.067 -5.366 -4.494

C=Cc1ccnc(CN)n1

Energy above the relaxed shape: 0.0109 hartree

atom Fx Fy Fz x y z
C1 0.0312 0.0359 0.0052 4.541 3.716 -1.913
C2 -0.0239 -0.0453 -0.0086 4.122 1.382 -2.568
C3 0.0208 -0.0239 -0.0347 1.973 -0.109 -1.451
C4 -0.0081 0.0331 0.0246 1.489 -2.626 -2.287
C5 0.0204 -0.0181 -0.0218 -0.511 -3.843 -1.117
N6 -0.0207 -0.0016 0.0107 -1.877 -2.786 0.658
C7 -0.0054 0.0158 0.0197 -1.348 -0.411 1.199
C8 -0.0146 -0.0278 0.0193 -2.893 0.874 3.256
N9 0.0166 0.0545 -0.0101 -5.598 0.098 3.373
N10 -0.0029 0.0157 0.0108 0.511 0.959 0.232
H11 -0.0187 -0.0046 0.0076 6.199 4.726 -2.717
H12 -0.0004 0.0050 -0.0016 3.432 4.543 -0.416
H13 -0.0013 0.0024 0.0051 5.203 0.424 -4.037
H14 0.0113 -0.0101 -0.0148 2.611 -3.482 -3.683
H15 -0.0028 0.0045 0.0039 -0.923 -5.791 -1.654
H16 0.0023 0.0050 -0.0042 -2.789 2.902 3.124
H17 0.0004 0.0042 -0.0136 -2.093 0.337 5.129
H18 -0.0052 -0.0011 0.0032 -6.367 0.750 1.740
H19 0.0010 -0.0435 -0.0008 -5.733 -1.724 3.265

CP(C)/C=C/OCC(N)=O

Energy above the relaxed shape: 0.0165 hartree

atom Fx Fy Fz x y z
C1 0.0346 0.0149 -0.0434 -5.707 -2.716 0.110
P2 -0.0275 0.0174 -0.0137 -2.399 -4.046 -0.452
C3 0.0067 0.0006 0.0264 -1.956 -5.425 2.597
C4 -0.0049 -0.0032 -0.0049 -0.653 -1.154 -0.091
C5 0.0104 -0.0060 -0.0007 0.926 -0.480 -1.920
O6 0.0140 0.0125 -0.0034 2.486 1.523 -2.013
C7 -0.0570 -0.0323 0.0181 2.438 3.302 0.024
C8 -0.0126 0.0161 0.0205 4.202 5.439 -0.334
N9 0.0322 0.0094 -0.0373 5.518 5.408 -2.448
O10 0.0048 -0.0038 -0.0050 4.240 7.102 1.270
H11 0.0062 -0.0116 0.0136 -6.260 -1.462 -1.503
H12 -0.0246 -0.0315 -0.0010 -7.015 -4.168 0.256
H13 0.0030 0.0191 0.0265 -5.802 -1.685 1.796
H14 0.0011 -0.0033 0.0012 -3.295 -6.970 2.807
H15 -0.0057 -0.0003 0.0012 -0.022 -6.160 2.735
H16 0.0020 -0.0074 -0.0101 -2.270 -4.079 4.182
H17 -0.0023 0.0070 0.0148 -0.966 0.064 1.474
H18 0.0007 0.0004 -0.0048 1.219 -1.700 -3.523
H19 -0.0023 0.0124 -0.0186 2.837 2.296 1.866
H20 0.0359 -0.0028 0.0043 0.363 3.999 0.106
H21 -0.0167 -0.0218 0.0047 6.734 6.901 -2.820
H22 0.0020 0.0144 0.0113 5.337 3.933 -3.690

C=C(C)/C=C/c1cccc(Br)c1

Energy above the relaxed shape: 0.0450 hartree

atom Fx Fy Fz x y z
C1 -0.0409 0.0062 -0.0207 1.779 -6.361 2.813
C2 -0.0246 0.0008 -0.0051 2.423 -4.079 1.941
C3 0.0347 0.0183 0.0022 5.108 -3.290 1.921
C4 0.0432 -0.0302 0.0159 0.415 -2.359 0.929
C5 -0.0750 0.0318 -0.0033 1.157 -0.139 0.045
C6 -0.0603 -0.0461 -0.0353 -0.732 1.818 -0.698
C7 0.0600 0.0652 0.0092 -0.062 4.140 -1.450
C8 0.0154 -0.0261 -0.0025 -1.789 6.082 -2.193
C9 0.0024 -0.0012 0.0048 -4.265 5.452 -2.524
C10 -0.0019 -0.0137 -0.0015 -5.102 3.019 -2.014
Br11 0.0052 -0.0011 0.0008 -8.607 2.330 -2.458
C12 0.0725 0.0477 0.0233 -3.481 1.170 -1.278
H13 0.0030 0.0110 0.0047 -0.127 -7.130 2.547
H14 0.0328 -0.0208 0.0148 3.001 -7.708 3.509
H15 -0.0093 -0.0210 -0.0233 5.552 -1.629 3.255
H16 -0.0061 0.0100 -0.0058 6.280 -4.885 2.614
H17 -0.0103 -0.0042 0.0290 5.796 -2.803 -0.073
H18 -0.0014 0.0015 -0.0019 -1.511 -3.012 1.032
H19 0.0410 0.0051 0.0009 2.959 0.589 0.145
H20 -0.0441 -0.0098 -0.0071 2.076 4.704 -1.202
H21 0.0024 0.0052 0.0008 -1.115 7.930 -2.675
H22 -0.0145 0.0235 -0.0088 -5.647 6.728 -3.117
H23 -0.0243 -0.0523 0.0089 -4.014 -0.561 -0.667

N#CC[C@H](CF)N=O

Energy above the relaxed shape: 0.0096 hartree

atom Fx Fy Fz x y z
N1 0.0511 -0.0375 -0.0068 5.152 -1.498 -2.114
C2 -0.0379 0.0327 0.0040 3.410 -0.280 -1.912
C3 -0.0260 0.0289 -0.0086 1.233 1.275 -1.494
C4 0.0237 0.0584 0.0226 -0.187 0.513 0.892
C5 -0.0087 -0.0476 0.0283 -1.266 -1.977 0.834
F6 -0.0124 0.0000 -0.0192 -2.763 -2.266 -1.226
N7 -0.0085 -0.0144 0.0030 -2.094 2.679 1.434
O8 0.0154 0.0048 -0.0083 -4.008 1.966 2.464
H9 0.0039 -0.0174 0.0066 1.683 3.337 -1.475
H10 0.0046 -0.0072 -0.0013 -0.102 1.162 -3.072
H11 -0.0122 -0.0089 -0.0117 1.147 0.795 2.527
H12 0.0096 0.0063 -0.0097 -2.444 -2.407 2.523
H13 -0.0025 0.0020 0.0010 0.245 -3.394 0.728

C[S@](=O)[C@H]1C[C@H]1/C=C\CN

Energy above the relaxed shape: 0.1463 hartree

atom Fx Fy Fz x y z
C1 0.0923 0.0378 0.0318 0.691 -1.634 5.070
S2 -0.0771 -0.0341 0.0093 -1.102 1.200 4.978
O3 0.0412 0.0135 -0.0244 -3.179 0.834 7.019
C4 0.0362 0.1030 0.0952 -2.975 -0.002 1.984
C5 0.0205 0.0053 0.0315 -4.145 2.207 0.443
C6 -0.0072 -0.0769 -0.1711 -1.799 0.783 -0.167
C7 0.0467 -0.0127 0.0064 0.607 1.986 -0.731
C8 -0.0754 0.1155 0.0942 2.518 0.833 -2.152
C9 0.0393 -0.1041 -0.1049 2.397 -1.241 -3.573
N10 0.0477 -0.1183 0.0619 3.604 -0.503 -6.296
H11 -0.0362 0.0042 -0.0278 2.221 -1.517 6.721
H12 -0.0368 -0.0407 0.0043 -0.327 -3.217 5.476
H13 -0.0112 0.0008 -0.0063 1.973 -1.831 3.460
H14 -0.0336 -0.0622 0.0119 -4.050 -1.404 2.646
H15 -0.0086 -0.0030 -0.0159 -5.999 1.803 -0.189
H16 -0.0054 -0.0114 0.0023 -3.771 4.156 1.053
H17 0.0080 0.0576 0.0438 -2.163 -1.054 -1.883
H18 0.0070 -0.0104 -0.0157 0.912 3.710 0.430
H19 0.0387 0.0320 0.0029 4.239 1.691 -2.373
H20 -0.0201 -0.0019 -0.0058 3.989 -2.475 -2.892
H21 0.0033 0.0022 0.0008 0.632 -2.291 -3.740
H22 0.0078 0.0324 0.0252 3.531 -2.235 -7.372
H23 -0.0769 0.0714 -0.0497 2.487 0.466 -7.201

CC(=O)CCC(=O)C=[N+]=[N-]

Energy above the relaxed shape: 0.0108 hartree

atom Fx Fy Fz x y z
C1 -0.0120 0.0266 0.0027 1.836 -2.012 4.748
C2 0.0096 -0.0151 -0.0336 1.924 -0.620 2.286
O3 -0.0114 0.0074 0.0221 3.284 -1.322 0.530
C4 0.0070 0.0186 0.0332 0.195 1.613 1.897
C5 0.0358 0.0116 -0.0508 -0.209 2.279 -0.782
C6 -0.0216 -0.0129 0.0261 -1.549 0.194 -2.243
O7 0.0189 0.0161 -0.0227 -2.884 -1.339 -1.057
C8 -0.0183 -0.0255 0.0220 -1.333 0.211 -4.983
N9 -0.0302 -0.0331 -0.0235 -2.580 -1.621 -6.126
N10 0.0344 0.0424 0.0240 -3.787 -3.223 -6.985
H11 -0.0019 -0.0030 -0.0003 0.026 -2.966 4.885
H12 0.0133 -0.0130 0.0028 3.363 -3.297 4.848
H13 0.0012 -0.0061 -0.0011 1.896 -0.617 6.286
H14 -0.0090 -0.0138 -0.0113 1.096 3.233 2.962
H15 -0.0010 -0.0042 0.0040 -1.618 1.307 2.808
H16 -0.0289 -0.0056 0.0169 1.702 2.635 -1.787
H17 0.0003 -0.0043 0.0050 -1.283 4.033 -1.063
H18 0.0140 0.0140 -0.0155 -0.229 1.434 -6.062